**Tautomers, calculated (isolated molecules, 298.15 K, ±1.5 kJ/mol)**

| tautomer A | tautomer B | ΔH (A to B) (kJ/mol) | ΔG (A to B) (kJ/mol) |
| --- | --- | --- | --- |
| CN(C)C=CS | CN(C)CC=S | 25 | 26 |
| C=C(S)C(=O)OC | COC(=O)C(C)=S | 10 | 9 |
| COC(=O)C=C(S)S | COC(=O)CC(=S)S | 0 | 3 |
| COC(O)=CC(=S)S | COC(=O)CC(=S)S | -18 | -22 |
| COC(=O)C=CS | COC(=O)CC=S | 26 | 22 |
| COC(O)=CC=S | COC(=O)CC=S | -10 | -17 |
| COC(S)=CBr | COC(=S)CBr | -59 | -59 |
| COC(S)=CC(F)(F)F | COC(=S)CC(F)(F)F | -61 | -58 |
| COC(S)=CC(F)F | COC(=S)CC(F)F | -59 | -57 |
| COC(=S)CC(=N)O | COC(=S)CC(N)=O | -52 | -52 |
| COC(S)=CC(=N)O | COC(=S)CC(N)=O | -99 | -100 |
| COC(=S)C=C(N)O | COC(=S)CC(N)=O | -16 | -19 |
| COC(S)=CC1CCC1 | COC(=S)CC1CCC1 | -59 | -56 |
| COC(S)=CCCO | COC(=S)CCCO | -61 | -56 |
| COC(S)=CCN | COC(=S)CCN | -62 | -58 |
| COC(S)=CCl | COC(=S)CCl | -55 | -55 |